Relaxed molecules, calculated positions (bohr). Atoms in no particular order

atom x y z
C1 -3.662 1.391 -1.466
H2 5.850 4.548 2.198
O3 -6.167 -4.144 -2.137
H4 3.128 4.754 -1.721
C5 -1.432 2.595 -1.579
C6 -4.305 -0.790 0.233
C7 0.772 2.049 -0.039
H8 -0.365 -2.946 -2.416
H9 0.651 0.579 1.382
H10 -6.208 -0.571 0.982
C11 2.965 3.280 -0.306
H12 -2.975 -0.926 1.799
H13 -1.229 4.112 -2.939
C14 4.861 -0.894 4.609
H15 -1.826 -5.915 -3.086
H16 -5.144 1.965 -2.757
C17 -1.684 -4.374 -1.739
H18 4.699 -2.362 5.968
H19 -0.946 -5.086 0.049
H20 6.880 2.368 -0.047
C21 5.311 2.807 1.225
C22 -4.249 -3.225 -1.297
C23 5.073 0.781 3.083

Bonds of each atom but hydrogen, with their lengths:
C1: C5 2.537, C6 2.838, H16 2.048
O3: C22 2.287
C5: C1 2.537, C7 2.744, H13 2.047
C6: C1 2.838, H10 2.057, H12 2.059, C22 2.876
C7: C5 2.744, H9 2.048, C11 2.529
C11: H4 2.050, C7 2.529, C21 2.841
C14: H18 2.007, C23 2.276
C17: H8 2.058, H15 2.052, H19 2.061, C22 2.845
C21: H2 2.066, C11 2.841, H20 2.067, C23 2.759
C22: O3 2.287, C6 2.876, C17 2.845
C23: C14 2.276, C21 2.759

Double bonds: C1=C5, O3=C22, C7=C11
Triple bond: C14#C23

SMILES: C#CC/C=C/C=C\CC(C)=O

Atoms in the order of the SMILES: C14, C23, C21, C11, C7, C5, C1, C6, C22, C17, O3


atom x y z
H1 2.832 -2.104 4.748
H2 -2.297 7.509 -3.360
C3 2.733 -3.412 3.158
H4 1.344 1.708 3.821
C5 2.489 -3.018 -3.579
C6 -1.742 2.695 -1.388
H7 3.173 3.697 1.899
H8 -1.564 4.893 1.879
H9 2.498 -4.292 -5.174
H10 -0.912 1.191 -2.504
C11 1.682 2.274 1.857
C12 0.257 -7.568 4.553
H13 0.644 -5.570 -1.164
O14 -5.111 5.916 -0.989
C15 -4.052 6.460 -3.412
H16 -5.408 7.002 -4.846
C17 -0.686 3.401 0.784
H18 4.665 -3.854 2.595
C19 1.411 -5.701 3.948
C20 -4.062 3.878 -2.402
H21 -0.740 -9.220 5.108
O22 2.643 0.233 0.433
H23 -5.466 2.589 -3.159
H24 -0.560 -1.740 1.452
C25 1.415 -2.088 0.931
H26 3.341 -1.177 -3.808
C27 1.472 -3.711 -1.387

Bonds of each atom but hydrogen, with their lengths:
C3: H1 2.061, H18 2.060, C19 2.759, C25 2.907
C5: H9 2.041, H26 2.041, C27 2.514
C6: H10 2.049, C17 2.516, C20 2.795
C11: H4 2.072, H7 2.061, C17 2.834, O22 2.668
C12: C19 2.277, H21 2.008
O14: C15 2.700, C20 2.693
C15: H2 2.045, O14 2.700, H16 2.047, C20 2.773
C17: C6 2.516, H8 2.048, C11 2.834
C19: C3 2.759, C12 2.277
C20: C6 2.795, O14 2.693, C15 2.773, H23 2.051
O22: C11 2.668, C25 2.673
C25: C3 2.907, O22 2.673, H24 2.072, C27 2.830
C27: C5 2.514, H13 2.047, C25 2.830

Double bonds: C5=C27, C6=C17
Triple bond: C12#C19

SMILES: C#CC[C@H](C=C)OC/C=C/[C@@H]1CO1

Atoms in the order of the SMILES: C12, C19, C3, C25, C27, C5, O22, C11, C17, C6, C20, C15, O14


atom x y z
N1 -2.150 1.830 1.824
O2 -0.161 5.463 0.188
H3 0.713 -5.250 2.460
H4 -0.093 -0.772 4.155
C5 -0.581 -0.456 2.173
H6 -3.698 2.412 2.769
H7 2.531 0.431 -5.702
B8 -1.606 -2.917 0.793
C9 2.401 0.078 -1.752
O10 -3.521 -2.777 -0.894
H11 0.922 3.024 -3.991
C12 1.590 1.035 0.776
H13 -4.051 -1.057 -1.128
C14 1.914 1.240 -3.932
C15 -0.255 3.280 0.801
H16 3.437 -1.692 -1.758
O17 -0.593 -5.244 1.210
H18 3.207 1.373 2.007

Bonds of each atom but hydrogen, with their lengths:
N1: C5 2.795, H6 1.905, C15 2.596
O2: C15 2.269
C5: N1 2.795, H4 2.066, B8 3.002, C12 2.981
B8: C5 3.002, O10 2.556, O17 2.572
C9: C12 2.822, C14 2.518, H16 2.051
O10: B8 2.556, H13 1.815
C12: C5 2.981, C9 2.822, C15 2.906, H18 2.060
C14: H7 2.042, C9 2.518, H11 2.042
C15: N1 2.596, O2 2.269, C12 2.906
O17: H3 1.808, B8 2.572

Double bonds: O2=C15, C9=C14

SMILES: C=C[C@H]1C(=O)N[C@H]1B(O)O

Atoms in the order of the SMILES: C14, C9, C12, C15, O2, N1, C5, B8, O10, O17


atom x y z
H1 0.591 -2.847 -5.239
H2 -3.790 3.606 0.592
H3 -3.989 6.923 -2.485
C4 -1.874 2.542 -4.192
H5 3.629 0.395 -3.108
N6 -3.833 -1.460 -3.216
O7 -0.048 -1.210 -5.695
H8 5.394 -1.852 8.784
C9 -1.413 -0.237 -3.563
C10 -0.862 -1.185 1.130
H11 6.307 -0.012 0.708
H12 -2.550 2.644 -6.143
C13 3.224 -1.001 3.121
H14 -3.602 -3.320 -2.834
C15 0.638 -1.423 3.288
H16 -6.842 3.439 -2.780
H17 2.895 -3.639 7.433
H18 -0.076 3.546 -4.147
H19 -2.877 -1.480 1.281
Si20 -4.238 4.167 -2.101
O21 4.860 -1.182 5.091
C22 4.294 -0.338 0.800
C23 0.178 -0.546 -1.192
C24 2.785 -0.115 -1.319
H25 -0.240 -1.924 5.058
H26 2.463 -0.366 8.086
H27 -4.838 -1.324 -4.837
C28 3.817 -1.797 7.476

Bonds of each atom but hydrogen, with their lengths:
C4: C9 2.886, H12 2.067, H18 2.060, Si20 3.550
N6: C9 2.734, H14 1.913, H27 1.912
O7: H1 1.815, C9 2.712
C9: C4 2.886, N6 2.734, O7 2.712, C23 2.872
C10: C15 2.639, H19 2.042, C23 2.623
C13: C15 2.626, O21 2.567, C22 2.640
C15: C10 2.639, C13 2.626, H25 2.038
Si20: H2 2.787, H3 2.794, C4 3.550, H16 2.788
O21: C13 2.567, C28 2.675
C22: H11 2.041, C13 2.640, C24 2.611
C23: C9 2.872, C10 2.623, C24 2.645
C24: H5 2.043, C22 2.611, C23 2.645
C28: H8 2.050, H17 2.060, O21 2.675, H26 2.062

Aromatic bonds: C10:C15, C10:C23, C13:C15, C13:C22, C22:C24, C23:C24

SMILES: COc1ccc([C@](N)(O)C[SiH3])cc1

Atoms in the order of the SMILES: C28, O21, C13, C22, C24, C23, C9, N6, O7, C4, Si20, C10, C15